Calculated reaction enthalpies from bond strengths (isolated molecules, 298.15 K, bond dissociation enthalpies in kcal/mol, ±0.6 kcal/mol)

CC(=O)Nc1ccc2cccc(F)c2c1 + hydrogen bromide (Br) → CC(=O)Nc1ccc2cccc(Br)c2c1 + hydrogen fluoride (F): ΔH -5.1 kcal/mol
  broken: C-F in CC(=O)Nc1ccc2cccc(F)c2c1 126.6, Br-H in hydrogen bromide (Br) 87.2
  formed: C-Br in CC(=O)Nc1ccc2cccc(Br)c2c1 82.6, F-H in hydrogen fluoride (F) 136.3

C=CCS(=O)(=O)NCCC + water (O) → CCCNS(=O)(=O)CO + ethylene (C=C): ΔH 15.1 kcal/mol
  broken: C-C in C=CCS(=O)(=O)NCCC 103.5, O-H in water (O) 118.6
  formed: C-O in CCCNS(=O)(=O)CO 96.5, C-H in ethylene (C=C) 110.5